Computed deprotonation enthalpies (isolated molecules, 298.15 K, machine-learned potential, ±0.6 kcal/mol)

N#CCC(O)C(O)COc1ccccc1

ion formed: atom, deprotonation enthalpy (kcal/mol)
N#CCC([O-])C(O)COc1ccccc1: O, 344.4
N#CCC(O)C([O-])COc1ccccc1: O, 347.9
N#C[CH-]C(O)C(O)COc1ccccc1: C, 361.3

N#CCC(O)C(O)F

N#CCC(O)C([O-])F: O, 336.8
N#CCC([O-])C(O)F: O, 341.8
N#C[CH-]C(O)C(O)F: C, 358.1

N#CCCC(O)C(O)OC(F)(F)F

N#CCCC([O-])C(O)OC(F)(F)F: O, 339.6
N#C[CH-]CC(O)C(O)OC(F)(F)F: C, 356.1